Isomers, computed (isolated molecules, 298.15 K)

C11H9N3OS (±0.7 kcal/mol)

isomer: ΔH relative to the lowest isomer listed (kcal/mol)
C#Cc1nnnc2ccc(OCSC)cc12: 90.0
O[C@H](c1ncc[nH]1)c1csc2cnccc12: 0.9
c1ccc(Cc2nnnc3c2SCO3)cc1: 48.2
c1cc(CNc2cncc3nocc23)cs1: 53.8
CCOc1cnnc2c1ccc1ncsc12: 19.2
N#C[C@H]1C[C@@H](C#Cc2ccon2)S[C@@H]2N[C@H]12: 106.8
O=C(N[C@H]1Nc2scnc21)c1ccccc1: 40.1
NC(=O)c1cc(/C=N/c2ccccc2)ns1: 0.0
CC(=O)c1ccc(/C=C/c2ncsn2)cn1: 8.9
C#CN(O)c1[nH]ncc1Sc1ccccc1: 105.6

C9H15ClS (±0.2 kcal/mol)

C=C[C@H](CCl)S/C=C\C(C)C: 0.0
C=C[C@H](CCl)S/C=C/C(C)C: 0.2

C9H17NO4S (±0.2 kcal/mol)

COCNS(=O)(=O)[C@H]1C[C@H](C)[C@@H](C=O)C1: 0.0
COCNS(=O)(=O)[C@@H]1C[C@H](C)[C@H](C=O)C1: 1.9
COCNS(=O)(=O)[C@H]1C[C@H](C)[C@H](C=O)C1: 0.8
COCNS(=O)(=O)[C@H]1C[C@@H](C)[C@H](C=O)C1: 1.1

C16H24N4OS (±0.3 kcal/mol)

CN(C)C(C)(C)[C@H]1CN[C@@](C#N)(/N=C\c2cccs2)[C@H]1CO: 13.9
CN(C)C(C)(C)[C@H]1CN[C@](C#N)(/N=C/c2cccs2)[C@@H]1CO: 1.5
CN(C)C(C)(C)[C@H]1CN[C@@](C#N)(/N=C/c2cccs2)[C@@H]1CO: 0.0
CN(C)C(C)(C)[C@H]1CN[C@](C#N)(/N=C/c2cccs2)[C@H]1CO: 5.0